Reaction thermochemistry, computed (gas phase, 298.15 K, from a machine-learned potential, ±1 kcal/mol):

{"reaction": "CC(C)(C)c1cnc(-c2ccccc2)cn1 + O[N+](=O)[O-] (nitric acid) → CC(C)(C)c1cnc(-c2ccccc2[N+](=O)[O-])cn1 + O (water)", "type": "nitration of the aromatic ring with nitric acid", "reaction_enthalpy_kcal_per_mol": -25.6, "delta_g_kcal_per_mol": -23.9}
{"reaction": "c1ccc(Cc2cc(-c3ccccc3)[nH]n2)cc1 + ClCl (chlorine) → Clc1ccccc1Cc1cc(-c2ccccc2)[nH]n1 + Cl (hydrogen chloride)", "type": "chlorination of the aromatic ring", "reaction_enthalpy_kcal_per_mol": -29.9, "delta_g_kcal_per_mol": -29.0}